**Geometry, computed (isolated molecules, Å, at the energy minimum)**

33
C12H14N6O
C 2.3857 -2.0683 3.0753
O 0.2419 -2.8284 1.4687
C 3.0522 -1.2424 4.1605
H 3.7296 -0.5065 3.7215
H 2.8900 -3.4153 1.4699
N -3.8283 4.4309 -4.8931
C -1.3366 -0.2968 -1.4739
C -3.1091 2.6365 -3.9946
H -0.7349 2.6361 0.1258
H 4.1173 -2.1755 1.7890
H 3.9419 -3.5520 2.8836
H -1.9506 3.0801 -1.8577
H -0.7125 -2.2263 -0.7525
H 0.3688 1.1026 1.7044
H -3.8870 1.4522 -5.5767
C -0.7149 -1.1584 -0.5893
C -0.7169 1.5732 -0.0766
N -3.1558 3.9416 -3.8219
H 2.3138 -0.7174 4.7640
C 3.3967 -2.8525 2.2506
C 0.5940 -1.6598 1.4496
N -4.1843 3.4823 -5.6962
H -1.8268 -0.6685 -2.3618
N -3.7376 2.3459 -5.1429
H 1.9653 -0.2705 2.0281
C -0.0708 -0.6623 0.5478
H 3.6413 -1.8834 4.8132
C -0.0830 0.7067 0.8053
H 1.6795 -2.7672 3.5215
N -2.5469 1.6401 -3.2167
C -1.9776 2.0249 -2.1329
N 1.5936 -1.1818 2.2318
C -1.3382 1.0803 -1.2239
SMILES: CC(C)NC(=O)c1ccc(/C=N/c2nnn[nH]2)cc1

33
C12H14N6O
H 1.8044 2.3069 2.6448
C 1.5443 2.2280 0.5157
H -1.6634 -3.4522 2.3378
H 0.0451 0.6091 3.1106
N 3.5958 1.3871 -1.8501
C -2.0908 -3.8003 1.3999
H 2.7355 3.9013 1.1874
N 3.6344 1.0964 -3.1791
H -3.5376 -2.2290 1.2972
C -2.7568 -2.6469 0.6632
N 3.3442 3.5052 -0.6704
O -1.9907 -0.7101 2.5162
C 1.2526 1.8553 1.8306
H -1.2219 -1.6203 -0.3844
H -0.7696 0.3411 -1.0773
N 3.2950 3.1662 -3.0297
C -0.1815 0.7334 -0.2590
N -1.8147 -1.5608 0.4254
C 2.5883 3.2486 0.3298
H -2.8179 -4.5814 1.6193
C -0.4360 0.3290 1.0529
C 3.3718 2.6821 -1.7800
H 0.9700 1.9785 -1.5500
H -2.5617 -3.4559 -1.3292
H -1.2975 -4.2332 0.7887
C -3.3453 -3.0828 -0.6666
H -4.0608 -3.8889 -0.5160
C 0.2775 0.9071 2.0989
H 3.1692 4.1111 -3.3458
N 3.4486 2.1480 -3.8987
H -3.8524 -2.2561 -1.1610
C 0.8012 1.6722 -0.5288
C -1.4793 -0.6888 1.4076
SMILES: CC(C)NC(=O)c1ccc(/C=N\c2nnn[nH]2)cc1

48
C20H25N3
H 1.0105 2.2349 -1.4217
N 0.5986 -4.7075 1.3643
H -1.9647 -4.9810 -1.7065
C -1.0755 -3.5308 -3.0042
C 1.6137 -3.8170 1.1897
C 0.8989 -2.3606 -2.1792
C 1.2206 0.2537 -0.5739
C -1.1708 -4.2596 -1.8477
H -1.0694 -5.5346 0.5198
H 2.3210 -3.7548 2.0055
N 1.3113 1.2821 1.7248
H 2.6004 -2.3539 -0.0019
C -0.1480 3.1370 2.4339
H 2.8243 1.3721 0.3205
C 2.0612 0.6573 0.6459
C -2.6160 3.0633 0.3538
H -0.3026 1.1273 -1.8282
H -1.7956 -3.6677 -3.7982
H 2.8937 0.4652 -1.9809
H 2.5844 -0.2124 1.0450
N -1.3012 3.0973 -0.2818
C -0.2647 -4.8191 0.3840
C -1.6105 2.7838 2.7106
C -0.0385 -2.5875 -3.1639
H -3.2796 3.7170 -0.2133
C -2.5912 3.5253 1.8020
H -1.8353 3.0601 3.7422
H 2.6324 -1.5247 -3.2232
H 0.0158 -2.0123 -4.0791
H 0.6976 0.5993 2.1579
H -1.0561 1.1729 0.5351
H 0.5445 -0.5521 -0.2755
C -0.2145 -4.0755 -0.8239
H -1.7752 1.7036 2.6466
H -3.0440 2.0491 0.3150
C 2.0946 -0.2131 -1.6943
C -0.4397 1.9988 0.1426
H -3.6034 3.4193 2.1992
H 0.4613 2.9256 3.3135
C 1.9542 -1.3429 -2.3967
H -0.0959 4.2138 2.2669
C 0.3659 1.4438 -1.0227
C 0.8313 -3.1355 -0.9833
H -1.4274 3.0463 -1.2840
H 1.2397 3.1176 0.8062
H -2.3452 4.5897 1.8281
C 1.7668 -3.0364 0.0753
C 0.5224 2.4231 1.2558
SMILES: C(=C/[C@H]1CN[C@@H]2CCCCN[C@H]2C1)/c1cccc2cnccc12

46
C13H24N5O3P
C -0.6061 0.6601 0.6501
H 3.0157 2.2772 -2.4188
H -0.4842 3.3332 -1.6493
H 1.6374 -2.6954 -3.6669
C -2.2571 -1.0716 0.9186
C 1.9602 4.3096 -0.9301
P -2.6761 -2.8440 1.1711
C 2.6869 1.9750 -1.4239
H -0.9742 -2.9977 2.8962
O 2.8101 -1.1115 0.6061
H 1.3980 0.3864 0.7505
C 0.8055 -1.8690 -0.2886
H -4.8286 -3.6822 1.8010
H 0.3282 3.1268 0.8171
O 1.5350 -2.4189 -2.7535
H -1.6167 2.5653 0.3869
H 0.8270 -0.9519 -0.8874
H 2.4033 0.9232 -1.4695
H 3.5368 2.0652 -0.7449
C 0.1863 -2.9794 -1.0960
H -0.6022 -3.5723 -0.6515
N 2.1293 -2.2817 0.1170
C -4.4706 -2.7025 1.4837
H 1.9731 2.6124 1.1223
H 2.2643 4.6410 -1.9232
C -1.7316 1.5032 0.5450
H 3.0241 -1.3655 1.5072
H -2.3720 -4.0151 3.2645
C -2.0613 -3.0387 2.8935
H 2.6350 -2.5213 -0.7305
N 0.6827 1.0865 0.6234
C 0.3481 2.6837 -1.9242
N -2.9875 1.0924 0.6299
C 1.1145 2.4579 0.4648
N -3.2658 -0.1928 0.8417
H -0.0130 1.6548 -1.9367
H 2.8063 4.4502 -0.2552
H -4.6952 -1.9565 2.2433
C -0.9245 -0.6924 0.7904
H -2.4585 -2.2638 3.5495
H -4.9805 -2.4235 0.5649
H 0.6531 2.9434 -2.9386
O 0.0726 -1.6400 0.9069
H 1.1469 4.9553 -0.5949
N 0.5028 -3.2630 -2.2973
C 1.5225 2.8482 -0.9645
SMILES: CP(C)c1nncc(NCC(C)(C)C)c1O[C@H](/C=N\O)NO

19
C7H7F3O2
C 2.1055 -0.8796 -2.3523
H 0.8597 0.6946 -0.5129
H 0.1719 -1.6917 -2.3136
C 0.6682 -0.7387 -2.1340
H -2.3860 -0.2109 1.2161
C 0.3679 -0.2586 -0.7193
C -1.1082 -0.0922 -0.4877
O -1.9448 -0.3255 -1.3282
H 4.3431 -1.0819 -2.6498
F 0.3106 0.8475 3.7383
F -1.1448 2.2139 2.9270
C -0.7713 0.9320 2.9904
C 3.2964 -0.9851 -2.5031
F -1.7615 0.2725 3.5984
H 0.2523 -0.0374 -2.8567
H 0.7629 -0.9498 0.0274
H -1.9555 1.4403 0.7199
C -1.5793 0.4261 0.8585
O -0.4872 0.4244 1.7820
SMILES: C#CCCC(=O)COC(F)(F)F

18
C5H8O4Si
C -3.3748 0.7052 1.0241
H -0.1833 0.8551 -1.2844
O -2.2462 -0.7267 -0.5505
C 1.8987 0.3269 -1.1174
H -3.2113 1.7797 0.9715
Si 3.2797 -0.8012 -0.3944
H 2.7542 -2.1404 -0.0804
C -2.2166 -0.0029 0.4013
O 2.2118 1.2749 -1.8098
C 0.1728 -0.1026 0.6163
H 3.8529 -0.1545 0.7941
H 0.1351 -0.8765 -1.3436
C 0.4198 0.0579 -0.8552
O -1.0680 0.2653 1.1086
H -4.2842 0.4361 0.5003
O 1.0085 -0.4365 1.4025
H 4.2952 -0.8940 -1.4579
H -3.4440 0.4343 2.0751
SMILES: CC(=O)OC(=O)CC(=O)[SiH3]